Bond dissociation enthalpies, calculated (isolated molecules, 298.15 K, ±0.5 kcal/mol):

C#CCC(=O)CC(C)=O:

bond  radicals formed                             bond dissociation enthalpy (kcal/mol)
C-C   C#C[CH2] + CC(=O)C[C]=O                     72.9
C-C   C#CCC([CH2])=O + C[C]=O (acetyl radical)    77.1
C-C   C#CC[C]=O + [CH2]C(C)=O                     79.2
C-H   C#C[CH]C(=O)CC(C)=O + [H] (hydrogen atom)   85.1
C-C   C#CCC(=O)C[C]=O + [CH3] (methyl radical)    85.5
C-H   C#CCC(=O)[CH]C(C)=O + [H] (hydrogen atom)   92.4
C-H   C#CCC(=O)CC([CH2])=O + [H] (hydrogen atom)  96.6
C-C   [C]#C + [CH2]C(=O)CC(C)=O                   118.5
C-H   [C]#CCC(=O)CC(C)=O + [H] (hydrogen atom)    133.4

C#CCC(=O)CC1CC1:

bond  radicals formed                           bond dissociation enthalpy (kcal/mol)
C-C   C#C[CH2] + O=[C]CC1CC1                    71.5
C-C   C#CC[C]=O + [CH2]C1CC1                    82.2
C-H   C#C[CH]C(=O)CC1CC1 + [H] (hydrogen atom)  84.3
C-H   C#CCC(=O)[CH]C1CC1 + [H] (hydrogen atom)  87.3
C-C   C#CCC([CH2])=O + [CH]1CC1                 92.3
C-H   C#CCC(=O)C[C]1CC1 + [H] (hydrogen atom)   106.4
C-H   C#CCC(=O)CC1[CH]C1 + [H] (hydrogen atom)  108.8
C-C   [C]#C + [CH2]C(=O)CC1CC1                  118.5
C-H   [C]#CCC(=O)CC1CC1 + [H] (hydrogen atom)   133.6